Relaxed molecules, computed positions (Å). Atoms in no particular order

| atom | x (Å) | y (Å) | z (Å) |
| --- | --- | --- | --- |
| C1 | 1.735 | 1.661 | -2.164 |
| H2 | 2.370 | 4.700 | -0.812 |
| H3 | -3.132 | -0.258 | 0.101 |
| C4 | 1.977 | 3.697 | -0.909 |
| C5 | 1.203 | 3.154 | 0.113 |
| C6 | -2.051 | -2.667 | 0.383 |
| C7 | 2.247 | 2.951 | -2.049 |
| H8 | -0.400 | -1.513 | 0.916 |
| H9 | 0.318 | 0.353 | 1.472 |
| C10 | 1.161 | -3.954 | 1.193 |
| C11 | 0.958 | 1.127 | -1.145 |
| H12 | -1.968 | -4.603 | 1.270 |
| H13 | 1.940 | 1.074 | -3.048 |
| H14 | -0.181 | 1.962 | 1.952 |
| H15 | -2.164 | 1.865 | 0.459 |
| C16 | -0.005 | -3.994 | 0.893 |
| C17 | -1.418 | -4.024 | 0.524 |
| C18 | -0.153 | 1.266 | 1.112 |
| C19 | -2.102 | -0.217 | 0.441 |
| C20 | 0.688 | 1.865 | 0.008 |
| H21 | 2.189 | -3.929 | 1.457 |
| H22 | 0.999 | 3.739 | 1.002 |
| H23 | -3.091 | -2.673 | 0.073 |
| H24 | -1.526 | -4.571 | -0.415 |
| C25 | -1.557 | 0.990 | 0.655 |
| H26 | 0.550 | 0.128 | -1.242 |
| H27 | 2.850 | 3.369 | -2.843 |
| C28 | -1.437 | -1.499 | 0.608 |

Bonds of each atom but hydrogen, with their lengths:
C1: C7 1.393, C11 1.388, H13 1.081
C4: H2 1.082, C5 1.392, C7 1.389
C5: C4 1.392, C20 1.392, H22 1.084
C6: C17 1.504, H23 1.085, C28 1.339
C7: C1 1.393, C4 1.389, H27 1.081
C10: C16 1.205, H21 1.062
C11: C1 1.388, C20 1.395, H26 1.083
C16: C10 1.205, C17 1.461
C17: C6 1.504, H12 1.093, C16 1.461, H24 1.092
C18: H9 1.089, H14 1.091, C20 1.512, C25 1.502
C19: H3 1.085, C25 1.342, C28 1.454
C20: C5 1.392, C11 1.395, C18 1.512
C25: H15 1.083, C18 1.502, C19 1.342
C28: C6 1.339, H8 1.082, C19 1.454

Double bonds: C6=C28, C19=C25
Triple bond: C10#C16
Aromatic bonds: C1:C7, C1:C11, C4:C5, C4:C7, C5:C20, C11:C20

C6=C28 E: C17 and C19 on opposite sides
C19=C25 Z: C28 and C18 on the same side

SMILES: C#CC/C=C/C=C\Cc1ccccc1

Atoms in the order of the SMILES: C10, C16, C17, C6, C28, C19, C25, C18, C20, C11, C1, C7, C4, C5

| atom | x (Å) | y (Å) | z (Å) |
| --- | --- | --- | --- |
| C1 | 0.179 | 0.225 | 0.536 |
| H2 | -3.096 | 0.030 | -0.450 |
| H3 | -2.320 | -0.440 | 2.726 |
| C4 | -1.274 | 0.080 | 0.887 |
| C5 | 0.877 | -0.187 | 1.795 |
| C6 | 0.277 | -0.455 | -0.864 |
| C7 | -1.160 | -0.325 | -1.347 |
| B8 | 1.361 | 0.232 | -1.780 |
| H9 | 3.204 | 0.271 | -2.361 |
| H10 | 0.148 | -0.605 | 3.791 |
| H11 | 0.175 | 1.629 | -2.444 |
| C12 | -0.056 | -0.373 | 2.755 |
| H13 | 0.382 | 1.298 | 0.401 |
| C14 | -2.022 | -0.033 | -0.351 |
| H15 | 1.946 | -0.191 | 1.935 |
| H16 | 0.514 | -1.513 | -0.723 |
| O17 | 1.090 | 1.351 | -2.517 |
| O18 | 2.628 | -0.262 | -1.808 |
| C19 | -1.405 | -0.233 | 2.193 |
| H20 | -1.451 | -0.503 | -2.374 |

Bonds of each atom but hydrogen, with their lengths:
C1: C4 1.502, C5 1.497, C6 1.559, H13 1.100
C4: C1 1.502, C14 1.451, C19 1.349
C5: C1 1.497, C12 1.352, H15 1.078
C6: C1 1.559, C7 1.522, B8 1.577, H16 1.093
C7: C6 1.522, C14 1.349, H20 1.082
B8: C6 1.577, O17 1.367, O18 1.360
C12: C5 1.352, H10 1.081, C19 1.468
C14: H2 1.080, C4 1.451, C7 1.349
O17: B8 1.367, H11 0.959
O18: B8 1.360, H9 0.960
C19: H3 1.079, C4 1.349, C12 1.468

Double bonds: C4=C19, C5=C12, C7=C14

SMILES: OB(O)[C@@H]1C=CC2=CC=C[C@H]21

Atoms in the order of the SMILES: O17, B8, O18, C6, C7, C14, C4, C19, C12, C5, C1